# Proton affinities of CSc1c[nH]c(N)n1, computed (isolated molecules, 298.15 K, from a machine-learned potential, ±0.5 kcal/mol)

ion formed,atom,proton affinity (kcal/mol)
CSc1c[nH]c(N)[nH+]1,N,231.0
C[SH+]c1c[nH]c(N)n1,S,209.8
CSc1c[nH]c([NH3+])n1,N,200.4